## Enthalpies of isomers (calculated, gas phase, 298.15 K)

### C6H10N2O4 (±0.2 kcal/mol)

{"isomer": "CN(C)[C@@H]1C[C@H]([N+](=O)[O-])OC1=O", "relative_enthalpy_kcal_per_mol": 1.8}
{"isomer": "CN(C)[C@@H]1C[C@@H]([N+](=O)[O-])OC1=O", "relative_enthalpy_kcal_per_mol": 0.0}

### C10H15NSi (±0.2 kcal/mol)

{"isomer": "C/N=C(/C[SiH3])c1ccc(C)cc1", "relative_enthalpy_kcal_per_mol": 1.5}
{"isomer": "C/N=C(\\C[SiH3])c1ccc(C)cc1", "relative_enthalpy_kcal_per_mol": 0.0}

### C10H15N (±0.2 kcal/mol)

{"isomer": "C=CC[C@H]1C=C[C@H](CN)C=C1", "relative_enthalpy_kcal_per_mol": 0.1}
{"isomer": "C=CC[C@H]1C=C[C@@H](CN)C=C1", "relative_enthalpy_kcal_per_mol": 0.0}

### C10H10ClN3 (±0.6 kcal/mol)

{"isomer": "N#C[C@@]1(Cl)C[C@H]1NCc1ccccn1", "relative_enthalpy_kcal_per_mol": 43.1}
{"isomer": "CC(C)c1ccc(Cl)c2cnnnc12", "relative_enthalpy_kcal_per_mol": 41.6}
{"isomer": "CN(C)c1cccc2c(Cl)nncc12", "relative_enthalpy_kcal_per_mol": 34.7}
{"isomer": "CNc1cc(C)c2nncc(Cl)c2c1", "relative_enthalpy_kcal_per_mol": 22.9}
{"isomer": "CN[C@@]1(Cl)CCc2nccc(C#N)c21", "relative_enthalpy_kcal_per_mol": 9.2}
{"isomer": "Nc1ccc(-c2cc(CCl)[nH]n2)cc1", "relative_enthalpy_kcal_per_mol": 9.2}
{"isomer": "C[C@@H](Cl)Nc1cccc2ncncc12", "relative_enthalpy_kcal_per_mol": 0.0}

### C8H11BrS (±0.2 kcal/mol)

{"isomer": "C=CC[C@@H](C=C)S/C=C/Br", "relative_enthalpy_kcal_per_mol": 1.1}
{"isomer": "C=CC[C@@H](C=C)S/C=C\\Br", "relative_enthalpy_kcal_per_mol": 0.0}

### C13H15FO3 (±0.3 kcal/mol)

{"isomer": "C[C@@H](Cc1ccc(F)cc1)OC(=O)C[C@@H]1CO1", "relative_enthalpy_kcal_per_mol": 0.1}
{"isomer": "C[C@@H](Cc1ccc(F)cc1)OC(=O)C[C@H]1CO1", "relative_enthalpy_kcal_per_mol": 0.0}